## Conformers (computed, gas phase, atoms numbered as in the SMILES, hydrogens last, ±0.004 eV)

### CC#C[C@H]1[C@H](C)[C@H](C#CN)[C@H]2N[C@@H]12

conformer	shape	ΔE (eV)
1	differs in other angles	0.000
2	differs in other angles	0.271

### CC#C[C@H]1[C@H](C)[C@H](C#CN)[C@@H]2N[C@H]12

conformer	shape	ΔE (eV)
1	differs in other angles	0.000
2	differs in other angles	0.061
3	differs in other angles	0.119

### CC#C[C@H]1C[C@@H](C(=O)O)O[C@H]1COB(O)O

conformer	shape	ΔE (eV)
1	C5-C6-C7-O8 -95°; C6-C7-O9-H24 3°; O10-C11-C12-O13 55°; C11-C12-O13-B14 130°; C12-O13-B14-O15 -173°; hydrogen bond O9-H···O10 2.20 Å; hydrogen bond O9-H···O13 1.91 Å	0.000
2	C5-C6-C7-O8 114°; C6-C7-O9-H24 -180°; O10-C11-C12-O13 -177°; C11-C12-O13-B14 -135°; C12-O13-B14-O15 173°	0.072
3	C5-C6-C7-O8 -82°; C6-C7-O9-H24 -178°; O10-C11-C12-O13 64°; C11-C12-O13-B14 -99°; C12-O13-B14-O15 -160°; hydrogen bond O16-H···O10 2.15 Å	0.095
4	C5-C6-C7-O8 -54°; C6-C7-O9-H24 -5°; O10-C11-C12-O13 -68°; C11-C12-O13-B14 176°; C12-O13-B14-O15 -179°; hydrogen bond O9-H···O10 1.92 Å	0.099
5	C5-C6-C7-O8 -60°; C6-C7-O9-H24 0°; O10-C11-C12-O13 -53°; C11-C12-O13-B14 -173°; C12-O13-B14-O15 178°; hydrogen bond O9-H···O10 1.97 Å	0.101

### CC#C[C@H]1C[C@@H](C(=O)O)O[C@@H]1COB(O)O

conformer	shape	ΔE (eV)
1	C5-C6-C7-O8 -65°; C6-C7-O9-H24 3°; O10-C11-C12-O13 171°; C11-C12-O13-B14 95°; C12-O13-B14-O15 -174°; hydrogen bond O9-H···O10 1.92 Å	0.000
2	C5-C6-C7-O8 -58°; C6-C7-O9-H24 1°; O10-C11-C12-O13 70°; C11-C12-O13-B14 179°; C12-O13-B14-O15 0°; hydrogen bond O9-H···O10 1.93 Å	0.017
3	C5-C6-C7-O8 -98°; C6-C7-O9-H24 -178°; O10-C11-C12-O13 -62°; C11-C12-O13-B14 99°; C12-O13-B14-O15 16°	0.043
4	C5-C6-C7-O8 -94°; C6-C7-O9-H24 -177°; O10-C11-C12-O13 -66°; C11-C12-O13-B14 -180°; C12-O13-B14-O15 -180°	0.047
5	C5-C6-C7-O8 -95°; C6-C7-O9-H24 -177°; O10-C11-C12-O13 -66°; C11-C12-O13-B14 -179°; C12-O13-B14-O15 -179°	0.048